Calculated conformers (isolated molecules, atoms numbered as in the SMILES, hydrogens last, ±0.004 eV)

C=C/C(=N/O)[C@H]1N[C@H](C(N)=O)[C@@H]([C@@H](O)/C=C\c2ncco2)CO1:

conformer: shape | ΔE (eV)
1: C1-C2-C3-N4 -26°; C3-N4-O5-H27 175°; C2-C3-C6-N7 -94°; N7-C8-C9-N10 23°; C8-C9-N10-H31 -178°; C3 on C6 equatorial; C9 on C8 axial; C13 on C12 axial; hydrogen bond O14-H···N18 1.81 Å | 0.000
2: C1-C2-C3-N4 -29°; C3-N4-O5-H27 175°; C2-C3-C6-N7 -96°; N7-C8-C9-N10 20°; C8-C9-N10-H31 -179°; C3 on C6 equatorial; C9 on C8 axial; C13 on C12 axial; hydrogen bond O14-H···N18 1.87 Å | 0.037
3: C1-C2-C3-N4 -34°; C3-N4-O5-H27 174°; C2-C3-C6-N7 -96°; N7-C8-C9-N10 27°; C8-C9-N10-H31 -178°; C3 on C6 equatorial; C9 on C8 axial; C13 on C12 axial; hydrogen bond O14-H···N18 1.81 Å | 0.080
4: C1-C2-C3-N4 172°; C3-N4-O5-H27 177°; C2-C3-C6-N7 -96°; N7-C8-C9-N10 19°; C8-C9-N10-H31 -179°; C3 on C6 equatorial; C9 on C8 axial; C13 on C12 axial; hydrogen bond O14-H···O23 2.09 Å | 0.081
5: C1-C2-C3-N4 -36°; C3-N4-O5-H27 176°; C2-C3-C6-N7 -125°; N7-C8-C9-N10 -28°; C8-C9-N10-H31 6°; C3 on C6 axial; C9 on C8 equatorial; C13 on C12 equatorial; hydrogen bond N7-H···O5 2.07 Å; hydrogen bond O14-H···N18 1.95 Å | 0.255

C=C[C@H]1CC[C@@H]1[C@H](C)CN(C)C:

1: C1-C2-C3-C4 126°; C5-C6-C7-C8 -172°; C6-C7-C9-N10 178°; C7-C9-N10-C11 66° | 0.000
2: C1-C2-C3-C4 124°; C5-C6-C7-C8 -49°; C6-C7-C9-N10 -53°; C7-C9-N10-C11 169° | 0.016
3: C1-C2-C3-C4 129°; C5-C6-C7-C8 81°; C6-C7-C9-N10 -58°; C7-C9-N10-C11 -66° | 0.048
4: C1-C2-C3-C4 -108°; C5-C6-C7-C8 -164°; C6-C7-C9-N10 -60°; C7-C9-N10-C11 -71° | 0.056

C=C[C@H]1CC[C@@H]1[C@@H](C)CN(C)C:

1: C1-C2-C3-C4 126°; C5-C6-C7-C8 65°; C6-C7-C9-N10 -178°; C7-C9-N10-C11 -66° | 0.000
2: C1-C2-C3-C4 129°; C5-C6-C7-C8 71°; C6-C7-C9-N10 82°; C7-C9-N10-C11 -163° | 0.038
3: C1-C2-C3-C4 127°; C5-C6-C7-C8 165°; C6-C7-C9-N10 57°; C7-C9-N10-C11 -170° | 0.072
4: C1-C2-C3-C4 -104°; C5-C6-C7-C8 69°; C6-C7-C9-N10 72°; C7-C9-N10-C11 -162° | 0.072